Computed isomers of C14H12ClNO (gas phase, 298.15 K, ±0.03 eV):

isomer: enthalpy above the lowest of these (eV)
NC(=O)c1cccc(Cl)c1Cc1ccccc1: 0.033
NC(=O)c1ccc(Cl)cc1Cc1ccccc1: 0.000